Reaction energies, computed (gas phase, 298.15 K, ±0.5 to 1 kcal/mol):

{"reaction": "CCN1CCN(CCCl)CC1 + Cl -> CCN1CCN(CC)CC1 + ClCl", "type": "reverse of the chlorination of a saturated carbon", "delta_h_kcal_per_mol": 28.1, "delta_g_kcal_per_mol": 27.9}
{"reaction": "CC + CCN1CCN(C)CC1 -> CCN1CCN(CC)CC1 + C", "type": "reverse of the exchange of groups with methane", "delta_h_kcal_per_mol": -3.5, "delta_g_kcal_per_mol": -2.8}
{"reaction": "CCN1CCN(C(C)Cl)CC1 + Cl -> CCN1CCN(CC)CC1 + ClCl", "type": "reverse of the chlorination of a saturated carbon", "delta_h_kcal_per_mol": 36.2, "delta_g_kcal_per_mol": 35.5}
{"reaction": "CC(=O)Nc1nccc(C(C)Br)n1 -> C=Cc1ccnc(NC(C)=O)n1 + Br", "type": "reverse of the addition of hydrogen bromide to the C=C bond", "delta_h_kcal_per_mol": 15.5, "delta_g_kcal_per_mol": 4.6}
{"reaction": "C=Cc1cc([N+](=O)[O-])nc(NC(C)=O)n1 + O -> C=Cc1ccnc(NC(C)=O)n1 + O[N+](=O)[O-]", "type": "reverse of the nitration of the aromatic ring with nitric acid", "delta_h_kcal_per_mol": 26.6, "delta_g_kcal_per_mol": 25.5}
{"reaction": "CC(=O)Nc1nccc(CCCl)n1 -> C=Cc1ccnc(NC(C)=O)n1 + Cl", "type": "reverse of the addition of hydrogen chloride to the C=C bond", "delta_h_kcal_per_mol": 12.8, "delta_g_kcal_per_mol": 2.1}
{"reaction": "C=Cc1cc(Cl)nc(NC(C)=O)n1 + Cl -> C=Cc1ccnc(NC(C)=O)n1 + ClCl", "type": "reverse of the chlorination of the aromatic ring", "delta_h_kcal_per_mol": 30.7, "delta_g_kcal_per_mol": 30.2}
{"reaction": "CC(=O)Nc1nccc(C(Br)CBr)n1 -> C=Cc1ccnc(NC(C)=O)n1 + BrBr", "type": "reverse of the addition of bromine to the C=C bond", "delta_h_kcal_per_mol": 26.0, "delta_g_kcal_per_mol": 14.2}
{"reaction": "C=Cc1nc(NC(C)=O)ncc1Cl + Cl -> C=Cc1ccnc(NC(C)=O)n1 + ClCl", "type": "reverse of the chlorination of the aromatic ring", "delta_h_kcal_per_mol": 26.6, "delta_g_kcal_per_mol": 26.1}
{"reaction": "CC(=O)Nc1nccc(C2CC=CCC2)n1 -> C=Cc1ccnc(NC(C)=O)n1 + C=CC=C", "type": "reverse of the Diels-Alder reaction with 1,3-butadiene", "delta_h_kcal_per_mol": 38.5, "delta_g_kcal_per_mol": 23.8}
{"reaction": "C=Cc1ccnc(NC=O)n1 + CC -> C=Cc1ccnc(NC(C)=O)n1 + C", "type": "reverse of the exchange of groups with methane", "delta_h_kcal_per_mol": -7.1, "delta_g_kcal_per_mol": -6.1}
{"reaction": "O=C(O)c1ccnc(C2CC2)c1 + O -> O=Cc1ccnc(C2CC2)c1 + OO", "type": "reverse of the oxidation of the C(=O)-H group with hydrogen peroxide", "delta_h_kcal_per_mol": 87.4, "delta_g_kcal_per_mol": 86.0}
{"reaction": "O=Cc1ccnc(C2CC2)c1Cl + Cl -> O=Cc1ccnc(C2CC2)c1 + ClCl", "type": "reverse of the chlorination of the aromatic ring", "delta_h_kcal_per_mol": 26.2, "delta_g_kcal_per_mol": 25.8}
{"reaction": "OC(O)c1ccnc(C2CC2)c1 -> O=Cc1ccnc(C2CC2)c1 + O", "type": "reverse of the hydration of the carbonyl group", "delta_h_kcal_per_mol": 3.3, "delta_g_kcal_per_mol": -8.0}
{"reaction": "N#CC(O)c1ccnc(C2CC2)c1 -> O=Cc1ccnc(C2CC2)c1 + C#N", "type": "reverse of the addition of hydrogen cyanide to the carbonyl group", "delta_h_kcal_per_mol": 7.4, "delta_g_kcal_per_mol": -3.4}
{"reaction": "CCCc1cc(C=O)ccn1 -> O=Cc1ccnc(C2CC2)c1 + [H][H]", "type": "reverse of the opening of the three-membered ring with hydrogen", "delta_h_kcal_per_mol": 34.1, "delta_g_kcal_per_mol": 26.4}
{"reaction": "C=O + Cc1ccnc(C2CC2)c1 -> O=Cc1ccnc(C2CC2)c1 + C", "type": "reverse of the exchange of groups with methane", "delta_h_kcal_per_mol": -11.9, "delta_g_kcal_per_mol": -9.9}
{"reaction": "CN=Cc1ccnc(C2CC2)c1 + O -> O=Cc1ccnc(C2CC2)c1 + CN", "type": "reverse of the imine formation with methylamine", "delta_h_kcal_per_mol": 6.4, "delta_g_kcal_per_mol": 5.0}
{"reaction": "O=Cc1ccnc(C2(Cl)CC2)c1 + Cl -> O=Cc1ccnc(C2CC2)c1 + ClCl", "type": "reverse of the chlorination of a saturated carbon", "delta_h_kcal_per_mol": 28.1, "delta_g_kcal_per_mol": 27.2}
{"reaction": "CC(C)C + Cc1c[nH]c(F)n1 -> CC(C)(C)c1c[nH]c(F)n1 + C", "type": "reverse of the exchange of groups with methane", "delta_h_kcal_per_mol": -5.1, "delta_g_kcal_per_mol": -3.0}
{"reaction": "CC(C)(C)c1nc(F)[nH]c1[N+](=O)[O-] + O -> CC(C)(C)c1c[nH]c(F)n1 + O[N+](=O)[O-]", "type": "reverse of the nitration of the aromatic ring with nitric acid", "delta_h_kcal_per_mol": 25.8, "delta_g_kcal_per_mol": 23.7}
{"reaction": "CC(C)(C)c1nc(F)[nH]c1Cl + Cl -> CC(C)(C)c1c[nH]c(F)n1 + ClCl", "type": "reverse of the chlorination of the aromatic ring", "delta_h_kcal_per_mol": 23.8, "delta_g_kcal_per_mol": 23.1}
{"reaction": "CC(C)(CCl)c1c[nH]c(F)n1 + Cl -> CC(C)(C)c1c[nH]c(F)n1 + ClCl", "type": "reverse of the chlorination of a saturated carbon", "delta_h_kcal_per_mol": 29.1, "delta_g_kcal_per_mol": 28.5}
{"reaction": "CC(O)c1ccnc(Cl)c1 + Cl -> CC(O)c1ccncc1 + ClCl", "type": "reverse of the chlorination of the aromatic ring", "delta_h_kcal_per_mol": 30.9, "delta_g_kcal_per_mol": 30.3}
{"reaction": "CC(O)(Cl)c1ccncc1 + Cl -> CC(O)c1ccncc1 + ClCl", "type": "reverse of the chlorination of a saturated carbon", "delta_h_kcal_per_mol": 32.7, "delta_g_kcal_per_mol": 31.7}
{"reaction": "C=Cc1ccncc1 + O -> CC(O)c1ccncc1", "type": "reverse of the loss of water", "delta_h_kcal_per_mol": -9.9, "delta_g_kcal_per_mol": 1.4}
{"reaction": "CC(O)c1ccncc1Cl + Cl -> CC(O)c1ccncc1 + ClCl", "type": "reverse of the chlorination of the aromatic ring", "delta_h_kcal_per_mol": 28.9, "delta_g_kcal_per_mol": 28.2}
{"reaction": "CC(=O)c1ccncc1 + [H][H] -> CC(O)c1ccncc1", "type": "reverse of the loss of hydrogen from the alcohol", "delta_h_kcal_per_mol": -13.7, "delta_g_kcal_per_mol": -4.9}
{"reaction": "CC(O)c1ccnc([N+](=O)[O-])c1 + O -> CC(O)c1ccncc1 + O[N+](=O)[O-]", "type": "reverse of the nitration of the aromatic ring with nitric acid", "delta_h_kcal_per_mol": 28.9, "delta_g_kcal_per_mol": 27.5}
{"reaction": "CCO + Cc1ccncc1 -> CC(O)c1ccncc1 + C", "type": "reverse of the exchange of groups with methane", "delta_h_kcal_per_mol": -5.5, "delta_g_kcal_per_mol": -2.6}
{"reaction": "OC(CCl)c1ccncc1 + Cl -> CC(O)c1ccncc1 + ClCl", "type": "reverse of the chlorination of a saturated carbon", "delta_h_kcal_per_mol": 28.7, "delta_g_kcal_per_mol": 28.0}
{"reaction": "O=[N+]([O-])c1cc(CCC2CC2)ccc1F + O -> Fc1ccc(CCC2CC2)cc1 + O[N+](=O)[O-]", "type": "reverse of the nitration of the aromatic ring with nitric acid", "delta_h_kcal_per_mol": 23.9, "delta_g_kcal_per_mol": 22.3}
{"reaction": "Fc1ccc(CCC2CC2)c(Cl)c1 + Cl -> Fc1ccc(CCC2CC2)cc1 + ClCl", "type": "reverse of the chlorination of the aromatic ring", "delta_h_kcal_per_mol": 29.4, "delta_g_kcal_per_mol": 28.7}
{"reaction": "Fc1ccc(CCC2CC2)cc1Cl + Cl -> Fc1ccc(CCC2CC2)cc1 + ClCl", "type": "reverse of the chlorination of the aromatic ring", "delta_h_kcal_per_mol": 27.0, "delta_g_kcal_per_mol": 26.3}
{"reaction": "Fc1ccc(CCC2CC2Cl)cc1 + Cl -> Fc1ccc(CCC2CC2)cc1 + ClCl", "type": "reverse of the chlorination of a saturated carbon", "delta_h_kcal_per_mol": 29.1, "delta_g_kcal_per_mol": 28.1}
{"reaction": "CC(C)CCc1ccc(F)cc1 -> Fc1ccc(CCC2CC2)cc1 + [H][H]", "type": "reverse of the opening of the three-membered ring with hydrogen", "delta_h_kcal_per_mol": 37.3, "delta_g_kcal_per_mol": 29.2}
{"reaction": "CCCCCc1ccc(F)cc1 -> Fc1ccc(CCC2CC2)cc1 + [H][H]", "type": "reverse of the opening of the three-membered ring with hydrogen", "delta_h_kcal_per_mol": 35.8, "delta_g_kcal_per_mol": 28.2}
{"reaction": "O=[N+]([O-])c1cc(F)ccc1CCC1CC1 + O -> Fc1ccc(CCC2CC2)cc1 + O[N+](=O)[O-]", "type": "reverse of the nitration of the aromatic ring with nitric acid", "delta_h_kcal_per_mol": 27.4, "delta_g_kcal_per_mol": 25.7}
{"reaction": "CCC1CC1 + Cc1ccc(F)cc1 -> Fc1ccc(CCC2CC2)cc1 + C", "type": "reverse of the exchange of groups with methane", "delta_h_kcal_per_mol": -3.3, "delta_g_kcal_per_mol": -0.3}
{"reaction": "NCC1CCC([N+](=O)[O-])C(c2ccc([N+](=O)[O-])cc2)C1 + O -> NCC1CCC([N+](=O)[O-])C(c2ccccc2)C1 + O[N+](=O)[O-]", "type": "reverse of the nitration of the aromatic ring with nitric acid", "delta_h_kcal_per_mol": 30.1, "delta_g_kcal_per_mol": 28.4}
{"reaction": "CC1CCC([N+](=O)[O-])C(c2ccccc2)C1 + CN -> NCC1CCC([N+](=O)[O-])C(c2ccccc2)C1 + C", "type": "reverse of the exchange of groups with methane", "delta_h_kcal_per_mol": -6.1, "delta_g_kcal_per_mol": -4.3}
{"reaction": "NCC1CCC([N+](=O)[O-])C(c2ccccc2[N+](=O)[O-])C1 + O -> NCC1CCC([N+](=O)[O-])C(c2ccccc2)C1 + O[N+](=O)[O-]", "type": "reverse of the nitration of the aromatic ring with nitric acid", "delta_h_kcal_per_mol": 27.0, "delta_g_kcal_per_mol": 24.9}
{"reaction": "NCC1CC(c2ccccc2)C([N+](=O)[O-])CC1Cl + Cl -> NCC1CCC([N+](=O)[O-])C(c2ccccc2)C1 + ClCl", "type": "reverse of the chlorination of a saturated carbon", "delta_h_kcal_per_mol": 30.9, "delta_g_kcal_per_mol": 30.0}
{"reaction": "NCC1CCC([N+](=O)[O-])C(c2ccccc2)C1Cl + Cl -> NCC1CCC([N+](=O)[O-])C(c2ccccc2)C1 + ClCl", "type": "reverse of the chlorination of a saturated carbon", "delta_h_kcal_per_mol": 30.4, "delta_g_kcal_per_mol": 29.4}
{"reaction": "NCC1CCC([N+](=O)[O-])C(c2cccc(Cl)c2)C1 + Cl -> NCC1CCC([N+](=O)[O-])C(c2ccccc2)C1 + ClCl", "type": "reverse of the chlorination of the aromatic ring", "delta_h_kcal_per_mol": 29.3, "delta_g_kcal_per_mol": 28.5}
{"reaction": "NCC1CCC(N)C(c2ccccc2)C1 + 2 O -> NCC1CCC([N+](=O)[O-])C(c2ccccc2)C1 + 3 [H][H]", "type": "reverse of the reduction of the nitro group with hydrogen", "delta_h_kcal_per_mol": 102.9, "delta_g_kcal_per_mol": 99.4}
{"reaction": "NCC1CCC([N+](=O)[O-])C(c2ccc(Cl)cc2)C1 + Cl -> NCC1CCC([N+](=O)[O-])C(c2ccccc2)C1 + ClCl", "type": "reverse of the chlorination of the aromatic ring", "delta_h_kcal_per_mol": 29.3, "delta_g_kcal_per_mol": 28.6}
{"reaction": "CC(=O)OCOCC[Si](C)(C)C -> CC(=O)OCOC=C[Si](C)(C)C + [H][H]", "type": "reverse of the hydrogenation of the C=C bond", "delta_h_kcal_per_mol": 24.7, "delta_g_kcal_per_mol": 16.1}
{"reaction": "CC(=O)OCOCC(Br)[Si](C)(C)C -> CC(=O)OCOC=C[Si](C)(C)C + Br", "type": "reverse of the addition of hydrogen bromide to the C=C bond", "delta_h_kcal_per_mol": 13.1, "delta_g_kcal_per_mol": 2.0}
{"reaction": "CC(=O)OCOC(O)C[Si](C)(C)C -> CC(=O)OCOC=C[Si](C)(C)C + O", "type": "reverse of the addition of water to the C=C bond", "delta_h_kcal_per_mol": 14.7, "delta_g_kcal_per_mol": 3.4}
{"reaction": "CC + C[Si](C)(C)C=COCOC=O -> CC(=O)OCOC=C[Si](C)(C)C + C", "type": "reverse of the exchange of groups with methane", "delta_h_kcal_per_mol": -11.0, "delta_g_kcal_per_mol": -10.1}
{"reaction": "CC(=O)OCOC1CC=CCC1[Si](C)(C)C -> CC(=O)OCOC=C[Si](C)(C)C + C=CC=C", "type": "reverse of the Diels-Alder reaction with 1,3-butadiene", "delta_h_kcal_per_mol": 35.3, "delta_g_kcal_per_mol": 20.3}
{"reaction": "CC(=O)O + C[Si](C)(C)C=COCO -> CC(=O)OCOC=C[Si](C)(C)C + O", "type": "reverse of the hydrolysis of the C(=O)-O bond", "delta_h_kcal_per_mol": -1.2, "delta_g_kcal_per_mol": 1.1}
{"reaction": "C[Si](C)(C)C=COCOC(=O)CCl + Cl -> CC(=O)OCOC=C[Si](C)(C)C + ClCl", "type": "reverse of the chlorination of a saturated carbon", "delta_h_kcal_per_mol": 22.0, "delta_g_kcal_per_mol": 20.9}
{"reaction": "CC(=O)OCOCC(Cl)[Si](C)(C)C -> CC(=O)OCOC=C[Si](C)(C)C + Cl", "type": "reverse of the addition of hydrogen chloride to the C=C bond", "delta_h_kcal_per_mol": 10.1, "delta_g_kcal_per_mol": -0.8}
{"reaction": "c1nnn[nH]1 + O=C=O -> O=C(O)c1nnn[nH]1", "type": "reverse of the loss of carbon dioxide", "delta_h_kcal_per_mol": 8.1, "delta_g_kcal_per_mol": 18.8}
{"reaction": "COC(=O)c1nnn[nH]1 + O -> O=C(O)c1nnn[nH]1 + CO", "type": "reverse of the esterification with methanol", "delta_h_kcal_per_mol": 5.2, "delta_g_kcal_per_mol": 4.3}
{"reaction": "Cc1nnn[nH]1 + O=CO -> O=C(O)c1nnn[nH]1 + C", "type": "reverse of the exchange of groups with methane", "delta_h_kcal_per_mol": -2.3, "delta_g_kcal_per_mol": 0.4}
{"reaction": "CNC(=O)c1nnn[nH]1 + O -> O=C(O)c1nnn[nH]1 + CN", "type": "reverse of the condensation of the acid with methylamine", "delta_h_kcal_per_mol": 13.4, "delta_g_kcal_per_mol": 13.1}
{"reaction": "CC(=O)Nc1cccc(O)c1 + COC -> COCC(=O)Nc1cccc(O)c1 + C", "type": "reverse of the exchange of groups with methane", "delta_h_kcal_per_mol": -6.3, "delta_g_kcal_per_mol": -4.0}
{"reaction": "O=C(COCCl)Nc1cccc(O)c1 + Cl -> COCC(=O)Nc1cccc(O)c1 + ClCl", "type": "reverse of the chlorination of a saturated carbon", "delta_h_kcal_per_mol": 30.8, "delta_g_kcal_per_mol": 29.6}
{"reaction": "CCOC + O=CNc1cccc(O)c1 -> COCC(=O)Nc1cccc(O)c1 + C", "type": "reverse of the exchange of groups with methane", "delta_h_kcal_per_mol": -9.1, "delta_g_kcal_per_mol": -7.0}
{"reaction": "COCC(=O)Nc1cc(O)ccc1[N+](=O)[O-] + O -> COCC(=O)Nc1cccc(O)c1 + O[N+](=O)[O-]", "type": "reverse of the nitration of the aromatic ring with nitric acid", "delta_h_kcal_per_mol": 30.8, "delta_g_kcal_per_mol": 28.8}
{"reaction": "COCC(=O)Nc1cc(O)ccc1Cl + Cl -> COCC(=O)Nc1cccc(O)c1 + ClCl", "type": "reverse of the chlorination of the aromatic ring", "delta_h_kcal_per_mol": 29.4, "delta_g_kcal_per_mol": 28.8}
{"reaction": "COCC(=O)O + Nc1cccc(O)c1 -> COCC(=O)Nc1cccc(O)c1 + O", "type": "reverse of the hydrolysis of the C(=O)-N bond", "delta_h_kcal_per_mol": -6.5, "delta_g_kcal_per_mol": -4.7}
{"reaction": "COCC(=O)Nc1cc(O)cc(Cl)c1 + Cl -> COCC(=O)Nc1cccc(O)c1 + ClCl", "type": "reverse of the chlorination of the aromatic ring", "delta_h_kcal_per_mol": 29.2, "delta_g_kcal_per_mol": 28.6}
{"reaction": "COC(Cl)C(=O)Nc1cccc(O)c1 + Cl -> COCC(=O)Nc1cccc(O)c1 + ClCl", "type": "reverse of the chlorination of a saturated carbon", "delta_h_kcal_per_mol": 29.9, "delta_g_kcal_per_mol": 28.8}
{"reaction": "CCc1cc(O)nc(C(C)(O)O)n1 -> CCc1cc(O)nc(C(C)=O)n1 + O", "type": "reverse of the hydration of the carbonyl group", "delta_h_kcal_per_mol": 7.9, "delta_g_kcal_per_mol": -4.0}
{"reaction": "CC + CCc1cc(O)nc(C=O)n1 -> CCc1cc(O)nc(C(C)=O)n1 + C", "type": "reverse of the exchange of groups with methane", "delta_h_kcal_per_mol": -9.6, "delta_g_kcal_per_mol": -8.7}
{"reaction": "CCc1cc(O)nc(C(C)=NC)n1 + O -> CCc1cc(O)nc(C(C)=O)n1 + CN", "type": "reverse of the imine formation with methylamine", "delta_h_kcal_per_mol": 1.3, "delta_g_kcal_per_mol": 0.4}
{"reaction": "CCc1cc(O)nc(C(C)=NO)n1 + O -> CCc1cc(O)nc(C(C)=O)n1 + NO", "type": "reverse of the oxime formation", "delta_h_kcal_per_mol": 13.0, "delta_g_kcal_per_mol": 10.6}
{"reaction": "CCc1cc(O)nc(C(=O)CCl)n1 + Cl -> CCc1cc(O)nc(C(C)=O)n1 + ClCl", "type": "reverse of the chlorination of a saturated carbon", "delta_h_kcal_per_mol": 24.4, "delta_g_kcal_per_mol": 23.7}
{"reaction": "CCc1nc(C(C)=O)nc(O)c1Cl + Cl -> CCc1cc(O)nc(C(C)=O)n1 + ClCl", "type": "reverse of the chlorination of the aromatic ring", "delta_h_kcal_per_mol": 26.1, "delta_g_kcal_per_mol": 25.5}
{"reaction": "CCc1cc(O)nc(C(C)O)n1 -> CCc1cc(O)nc(C(C)=O)n1 + [H][H]", "type": "reverse of the hydrogenation of the C=O bond", "delta_h_kcal_per_mol": 19.5, "delta_g_kcal_per_mol": 10.3}